# Vibrations, computed (isolated molecules, harmonic)

## CCOc1c[nH]c(/C=N/O)n1, C6H9N3O2

Vibrational wavenumbers, cm⁻¹: 53, 68, 93, 96, 164, 183, 251, 313, 316, 377, 400, 413, 443, 515, 584, 660, 710, 736, 748, 819, 832, 924, 956, 995, 1018, 1040, 1098, 1108, 1144, 1188, 1258, 1276, 1305, 1342, 1377, 1399, 1430, 1438, 1492, 1494, 1508, 1530, 1571, 1615, 1680, 3048, 3051, 3091, 3131, 3138, 3167, 3299, 3666, 3843
Zero-point energy: 99.2 kcal/mol
Entropy at 298.15 K (vibrations below 60 cm^-1 counted as 60): 435.0 J/(mol K)
Rotational constants (GHz): 3.595, 0.455, 0.406

## NN[C@H]1CCCC[C@@H]1S(N)(=O)=O, C6H15N3O2S

Vibrational wavenumbers, cm⁻¹: 53, 89, 137, 145, 182, 207, 229, 274, 279, 330, 333, 355, 406, 415, 436, 462, 488, 511, 575, 640, 659, 763, 807, 817, 856, 882, 910, 917, 963, 975, 1022, 1045, 1061, 1076, 1088, 1116, 1142, 1153, 1173, 1210, 1231, 1256, 1273, 1311, 1315, 1323, 1342, 1361, 1374, 1385, 1386, 1394, 1406, 1493, 1494, 1504, 1512, 1528, 1595, 1672, 3020, 3026, 3033, 3035, 3047, 3057, 3081, 3086, 3101, 3109, 3469, 3519, 3534, 3581, 3645
Zero-point energy: 146.8 kcal/mol
Entropy at 298.15 K (vibrations below 60 cm^-1 counted as 60): 451.1 J/(mol K)
Rotational constants (GHz): 1.143, 0.741, 0.538

## O=C(N[C@H]1COC[C@H]2CCCSC[C@@H]21)OC(=O)[C@H]1CCSC1, C15H23NO4S2

Vibrational wavenumbers, cm⁻¹: 13, 15, 35, 38, 63, 76, 93, 102, 112, 130, 149, 168, 186, 198, 237, 266, 298, 311, 318, 326, 341, 358, 401, 418, 434, 451, 456, 497, 502, 514, 566, 639, 642, 671, 698, 706, 713, 728, 754, 772, 790, 817, 830, 856, 872, 888, 900, 907, 909, 920, 944, 977, 999, 1008, 1014, 1040, 1049, 1070, 1075, 1079, 1100, 1110, 1121, 1124, 1132, 1142, 1164, 1175, 1202, 1213, 1220, 1235, 1239, 1246, 1256, 1270, 1274, 1290, 1303, 1306, 1315, 1324, 1328, 1336, 1340, 1353, 1360, 1379, 1391, 1394, 1403, 1411, 1414, 1431, 1460, 1466, 1487, 1488, 1497, 1500, 1504, 1510, 1514, 1575, 1783, 1839, 2976, 3015, 3016, 3024, 3028, 3034, 3039, 3052, 3056, 3057, 3060, 3062, 3068, 3070, 3072, 3099, 3100, 3102, 3110, 3115, 3133, 3139, 3551
Zero-point energy: 237.7 kcal/mol
Entropy at 298.15 K (vibrations below 60 cm^-1 counted as 60): 637.3 J/(mol K)
Rotational constants (GHz): 0.492, 0.099, 0.089

## O=C(N[C@H]1COC[C@@H]2CCCSC[C@H]21)OC(=O)[C@H]1CCSC1, C15H23NO4S2

Vibrational wavenumbers, cm⁻¹: 9, 19, 33, 39, 41, 83, 84, 101, 126, 139, 167, 182, 195, 221, 246, 270, 296, 309, 316, 332, 340, 361, 389, 420, 451, 469, 487, 503, 551, 560, 575, 615, 649, 677, 697, 709, 714, 739, 746, 772, 779, 814, 829, 867, 872, 887, 897, 914, 925, 930, 957, 966, 980, 986, 988, 1008, 1041, 1052, 1070, 1073, 1091, 1101, 1126, 1132, 1140, 1153, 1165, 1178, 1192, 1196, 1210, 1214, 1240, 1247, 1257, 1258, 1286, 1292, 1295, 1297, 1311, 1315, 1330, 1339, 1346, 1349, 1360, 1381, 1387, 1391, 1394, 1406, 1409, 1421, 1463, 1473, 1480, 1487, 1494, 1497, 1498, 1506, 1507, 1562, 1778, 1841, 2961, 2988, 2998, 3018, 3020, 3028, 3040, 3046, 3056, 3066, 3068, 3076, 3076, 3081, 3085, 3095, 3101, 3107, 3120, 3121, 3142, 3149, 3558
Zero-point energy: 237.7 kcal/mol
Entropy at 298.15 K (vibrations below 60 cm^-1 counted as 60): 630.5 J/(mol K)
Rotational constants (GHz): 0.386, 0.129, 0.122

## COc1cccc2c1[C@](C#N)(OC)CCC2, C13H15NO2

Vibrational wavenumbers, cm⁻¹: 54, 65, 92, 96, 154, 174, 187, 203, 226, 234, 268, 279, 321, 331, 363, 388, 402, 465, 501, 507, 542, 558, 581, 599, 619, 662, 755, 761, 789, 853, 861, 888, 922, 960, 961, 987, 1043, 1060, 1093, 1114, 1122, 1140, 1160, 1181, 1187, 1188, 1196, 1207, 1217, 1233, 1245, 1278, 1305, 1315, 1341, 1377, 1388, 1395, 1474, 1476, 1481, 1486, 1500, 1502, 1504, 1506, 1509, 1514, 1518, 1632, 1647, 2279, 3020, 3026, 3029, 3051, 3060, 3078, 3097, 3102, 3109, 3117, 3147, 3162, 3178, 3197, 3226
Zero-point energy: 161.6 kcal/mol
Entropy at 298.15 K (vibrations below 60 cm^-1 counted as 60): 499.4 J/(mol K)
Rotational constants (GHz): 0.662, 0.625, 0.396

## C=C[C@H]1Cc2ccc(C(C)(C)C)nc2N1, C13H18N2

Vibrational wavenumbers, cm⁻¹: 41, 57, 75, 100, 165, 196, 235, 261, 262, 270, 298, 320, 327, 342, 346, 395, 404, 422, 451, 504, 540, 566, 606, 662, 702, 708, 753, 783, 815, 834, 849, 889, 945, 949, 950, 954, 963, 964, 973, 1020, 1034, 1049, 1052, 1087, 1135, 1138, 1163, 1204, 1218, 1246, 1252, 1273, 1284, 1310, 1315, 1328, 1342, 1367, 1391, 1392, 1401, 1424, 1468, 1477, 1482, 1485, 1495, 1497, 1501, 1506, 1511, 1533, 1640, 1664, 1697, 2986, 3027, 3027, 3031, 3032, 3098, 3100, 3107, 3108, 3115, 3129, 3132, 3144, 3159, 3181, 3229, 3239, 3601
Zero-point energy: 179.7 kcal/mol
Entropy at 298.15 K (vibrations below 60 cm^-1 counted as 60): 493.6 J/(mol K)
Rotational constants (GHz): 1.618, 0.299, 0.270